Reaction enthalpies from bond strengths, calculated (isolated molecules, 298.15 K, bond dissociation enthalpies in kJ/mol, ±1.8 kJ/mol)

N#CCC=CCC=O + hydrogen, [H][H] -> formaldehyde, C=O + CC=CCC#N
Broken: C-C in N#CCC=CCC=O 286, H-H in hydrogen, [H][H] 435
Formed: C-H in formaldehyde, C=O 368, C-H in CC=CCC#N 368
ΔH = 721 - 736 = -15 kJ/mol

CCC(O)Br + water, O -> CCC(Br)OO + hydrogen, [H][H]
Broken: O-H in CCC(O)Br 442, O-H in water, O 496
Formed: O-O in CCC(Br)OO 187, H-H in hydrogen, [H][H] 435
ΔH = 938 - 622 = 316 kJ/mol

SC1=NCCO1 + hydrogen chloride, Cl -> SC1=NC(Cl)CO1 + hydrogen, [H][H]
Broken: C-H in SC1=NCCO1 368, Cl-H in hydrogen chloride, Cl 431
Formed: C-Cl in SC1=NC(Cl)CO1 308, H-H in hydrogen, [H][H] 435
ΔH = 799 - 743 = 56 kJ/mol